# Conformers (computed, gas phase, atoms numbered as in the SMILES, hydrogens last, machine-learned potential, ±0.004 eV)

## CCNC(=O)NC(C)=O

conformer: shape | relative energy (eV)
1: C1-C2-N3-C4 82°; C2-N3-C4-O5 2°; N3-C4-N6-C7 3°; C4-N6-C7-C8 177°; hydrogen bond N3-H···O9 1.90 Å | 0.000
2: C1-C2-N3-C4 156°; C2-N3-C4-O5 -2°; N3-C4-N6-C7 -2°; C4-N6-C7-C8 -177°; hydrogen bond N3-H···O9 1.90 Å | 0.022
3: C1-C2-N3-C4 79°; C2-N3-C4-O5 9°; N3-C4-N6-C7 178°; C4-N6-C7-C8 -2° | 0.243
4: C1-C2-N3-C4 -176°; C2-N3-C4-O5 7°; N3-C4-N6-C7 177°; C4-N6-C7-C8 -5° | 0.265

## O=C(Oc1nnno1)c1cc(NO)c2ccnc(F)c2c1

1: O1-C2-O3-C4 2°; C2-O3-C4-N5 -108°; O1-C2-C9-C10 -1°; C10-C11-N12-O13 -15°; C11-N12-O13-H24 121° | 0.000
2: O1-C2-O3-C4 -2°; C2-O3-C4-N5 114°; O1-C2-C9-C10 -177°; C10-C11-N12-O13 -16°; C11-N12-O13-H24 122° | 0.016

## Oc1cc(CCCc2cccc3cnncc23)cnn1

1: H21-O1-C2-C3 180°; C3-C4-C5-C6 124°; C4-C5-C6-C7 -60°; C5-C6-C7-C8 -60°; C6-C7-C8-C9 107° | 0.000
2: H21-O1-C2-C3 -180°; C3-C4-C5-C6 124°; C4-C5-C6-C7 -59°; C5-C6-C7-C8 -58°; C6-C7-C8-C9 107° | 0.000
3: H21-O1-C2-C3 -180°; C3-C4-C5-C6 -109°; C4-C5-C6-C7 63°; C5-C6-C7-C8 180°; C6-C7-C8-C9 98° | 0.017
4: H21-O1-C2-C3 179°; C3-C4-C5-C6 -73°; C4-C5-C6-C7 -63°; C5-C6-C7-C8 177°; C6-C7-C8-C9 101° | 0.019
5: H21-O1-C2-C3 -179°; C3-C4-C5-C6 -39°; C4-C5-C6-C7 -74°; C5-C6-C7-C8 62°; C6-C7-C8-C9 80° | 0.020

## CN(c1ccc2c(NO)cccc2c1)S(=O)(=O)C1CCCC1

1: C1-N2-C3-C4 -32°; C6-C7-N8-O9 168°; C7-N8-O9-H29 120°; C1-N2-S15-O16 -169°; N2-S15-C18-C19 64° | 0.000
2: C1-N2-C3-C4 -149°; C6-C7-N8-O9 167°; C7-N8-O9-H29 122°; C1-N2-S15-O16 158°; N2-S15-C18-C19 -65° | 0.035
3: C1-N2-C3-C4 -92°; C6-C7-N8-O9 168°; C7-N8-O9-H29 121°; C1-N2-S15-O16 39°; N2-S15-C18-C19 -60° | 0.039
4: C1-N2-C3-C4 90°; C6-C7-N8-O9 168°; C7-N8-O9-H29 122°; C1-N2-S15-O16 87°; N2-S15-C18-C19 176° | 0.039
5: C1-N2-C3-C4 95°; C6-C7-N8-O9 168°; C7-N8-O9-H29 121°; C1-N2-S15-O16 88°; N2-S15-C18-C19 65° | 0.041

## CC[C@@H](F)CBr

1: C1-C2-C3-F4 63°; C2-C3-C5-Br6 72° | 0.000
2: C1-C2-C3-F4 -65°; C2-C3-C5-Br6 64° | 0.012
3: C1-C2-C3-F4 59°; C2-C3-C5-Br6 175° | 0.032
4: C1-C2-C3-F4 61°; C2-C3-C5-Br6 -57° | 0.037
5: C1-C2-C3-F4 171°; C2-C3-C5-Br6 175° | 0.057

## C=Cc1nc2ccc(CO)cc2[nH]1

1: C1-C2-C3-N4 180°; C7-C8-C9-O10 -108°; C8-C9-O10-H21 51° | 0.000
2: C1-C2-C3-N4 -179°; C7-C8-C9-O10 -179°; C8-C9-O10-H21 -180° | 0.019
3: C1-C2-C3-N4 -1°; C7-C8-C9-O10 -179°; C8-C9-O10-H21 -179° | 0.037
4: C1-C2-C3-N4 -1°; C7-C8-C9-O10 43°; C8-C9-O10-H21 -169° | 0.075